**Geometry, calculated (gas phase, Å, at the energy minimum)**

28
C10H18
H 0.399 2.012 -1.452
H -2.479 -1.215 1.807
C 1.291 1.479 -1.779
H -1.152 0.574 -1.199
H -1.607 -2.264 -0.212
C -1.885 -0.602 1.126
H -0.268 1.505 0.700
C 1.521 0.198 -0.982
H 0.721 -1.245 -2.317
H -2.943 -1.220 -0.636
C 0.021 0.524 2.619
C 0.475 -0.887 -1.315
H 2.140 -0.361 1.013
C -0.469 -0.468 1.601
H 1.174 1.262 -2.842
H 2.483 -0.208 -1.311
C -1.912 -1.216 -0.276
C -1.028 -0.504 -1.311
H -1.431 -0.739 -2.297
H -2.349 0.389 1.103
H 2.326 1.349 0.658
H 0.635 -1.740 -0.652
C 1.662 0.490 0.521
H -0.696 1.197 3.069
H 0.089 -1.398 1.594
H 0.820 0.208 3.274
C 0.325 0.723 1.159
H 2.137 2.156 -1.664
SMILES: C[C@@H]1CCCC[C@@H]2C[C@H]2C1

31
C11H20
C -0.489 -2.044 0.311
C -1.021 -0.633 0.598
C 0.944 -1.562 -1.772
H -0.702 1.885 2.191
C 1.127 2.162 -0.606
H 1.531 2.654 1.457
H -1.303 -0.954 2.720
H 1.068 -1.893 -2.805
C -1.898 -0.670 1.849
C 0.748 -0.050 -1.753
H 0.702 0.045 1.619
H 2.061 0.287 -0.125
H -0.272 0.198 -2.064
C -0.422 1.799 1.142
H -2.696 -1.404 1.736
H -1.111 -2.161 -1.733
H 1.877 -1.807 -1.255
H 0.410 3.782 0.693
C 0.710 2.735 0.741
H -1.652 -0.324 -0.243
H -1.310 2.027 0.543
H -1.230 -2.767 0.662
H 2.104 2.500 -0.949
C 0.096 0.398 0.777
C 1.068 0.633 -0.427
C -0.202 -2.350 -1.154
H 0.010 -3.417 -1.254
H -2.357 0.295 2.056
H 0.394 2.459 -1.362
H 0.411 -2.216 0.911
H 1.406 0.397 -2.503
SMILES: C[C@@H]1CCCC[C@H]2CCC[C@H]21

23
C8H14O
H 0.113 -1.833 1.519
O 0.817 2.229 -0.498
H -0.181 0.772 1.346
C 1.148 0.848 -0.293
H -1.608 -2.288 -0.084
H 1.377 -0.313 2.936
H -1.619 1.394 -0.355
H 2.572 -0.508 1.655
H -0.864 -1.006 -2.075
C 0.114 -1.226 0.610
H -2.531 -0.713 -1.635
C -1.229 0.964 -1.278
H 0.811 -1.712 -0.081
C 1.746 0.114 2.004
H 0.654 1.273 -2.376
H -1.741 1.462 -2.102
H -1.979 -0.799 0.756
C -1.502 -0.542 -1.316
C 0.642 0.171 0.955
H 2.137 1.109 2.214
C 0.247 1.242 -1.369
H 2.176 0.608 -0.557
C -1.298 -1.246 0.025
SMILES: C[C@@H]1CCCC[C@H]2O[C@@H]12

23
C8H14O
C -1.450 1.599 -0.237
H 1.305 1.330 -1.049
C 1.155 1.224 0.029
C -0.554 -0.556 -1.054
H 0.052 3.053 0.320
C 0.168 -2.545 0.355
H -0.281 0.015 -1.934
C 1.297 -0.265 0.446
H 0.906 -0.364 1.464
H -0.281 -3.300 -0.288
H 1.986 1.757 0.493
H -1.470 -0.267 0.883
H -2.289 2.084 0.262
H -0.250 1.837 1.537
H -0.562 -2.281 1.119
H 2.360 -0.508 0.505
H 1.270 -1.640 -1.237
O -1.959 -0.865 -1.064
H -1.447 1.908 -1.283
C 0.588 -1.324 -0.445
H 1.031 -2.985 0.855
C -0.124 1.985 0.460
C -1.450 0.108 -0.137
SMILES: C[C@@H]1CCCC[C@H]2O[C@H]12

39
C13H26
C -0.508 -0.625 2.613
C -1.083 0.123 -0.502
H 2.387 2.229 0.085
H 0.690 3.316 -2.078
H 0.977 -2.073 3.175
H 2.128 -0.891 -0.713
H -0.017 0.341 2.497
H -2.455 -1.435 2.287
C -3.202 -1.131 -0.177
H 0.032 3.039 -0.463
H -1.627 1.059 -0.348
H -0.796 2.393 -1.884
H -0.761 -0.697 3.672
C 0.483 -1.742 2.260
H 0.134 0.394 -3.103
H 2.290 -2.195 1.218
H 2.155 -0.523 1.712
C 1.199 -0.965 -0.148
C -1.776 -0.950 0.338
H 1.739 -0.227 -2.709
H 2.859 2.433 -1.604
H -1.258 -1.901 0.194
C 2.427 1.733 -0.887
H 0.529 0.898 0.671
H -2.362 0.285 1.991
H -3.722 -1.919 0.369
C 1.025 1.314 -1.336
H -3.210 -1.390 -1.236
C 0.416 0.357 -0.272
H 0.641 -1.779 -0.618
H -1.232 -0.146 -1.553
H -3.772 -0.208 -0.055
C 1.592 -1.356 1.278
H -0.058 -2.614 1.883
C 0.182 2.586 -1.446
C 1.117 0.668 -2.719
C -1.829 -0.659 1.837
H 3.106 0.885 -0.805
H 1.561 1.371 -3.425
SMILES: C[C@@H]1CCCCC[C@@H](C(C)(C)C)C1

24
C8H16
C 0.113 1.000 -1.498
H -1.643 0.357 -0.457
H -1.875 -1.530 1.071
H 1.761 -0.895 0.097
H 2.169 1.318 0.514
H 1.182 2.314 1.560
H 0.875 2.887 -0.797
C 1.136 1.514 0.818
H -1.416 -0.444 -1.988
H 1.061 0.556 -1.816
H 0.919 -1.878 1.265
H -0.281 1.533 -2.364
C -0.882 -0.093 -1.102
C -0.300 -1.322 -0.398
C 0.352 2.021 -0.386
H -1.078 -3.052 0.666
H 1.108 0.110 2.426
H 0.149 -1.961 -1.165
C 0.806 -1.005 0.618
H -0.467 0.371 1.719
H -0.625 2.383 -0.049
C -1.432 -2.106 0.256
C 0.592 0.246 1.474
H -2.225 -2.323 -0.462
SMILES: CC1CCCCCC1